**Calculated proton affinities of CN(C)COC(=O)C(N)N (gas phase, 298.15 K, ±0.02 eV)**

ion formed: atom | proton affinity (eV)
- C[NH+](C)COC(=O)C(N)N: N | 9.813